Computed conformers of C#CCc1cccc(Oc2ccccc2)c1 (isolated molecules, atoms numbered as in the SMILES, hydrogens last, ±0.1 kcal/mol)

conformer,shape,energy above the lowest (kcal/mol)
1,C2-C3-C4-C5 158°; C7-C8-O9-C10 -154°; C8-O9-C10-C11 -132°,0.00
2,C2-C3-C4-C5 175°; C7-C8-O9-C10 -36°; C8-O9-C10-C11 138°,0.25
3,C2-C3-C4-C5 15°; C7-C8-O9-C10 -47°; C8-O9-C10-C11 149°,0.28
4,C2-C3-C4-C5 -96°; C7-C8-O9-C10 145°; C8-O9-C10-C11 -39°,0.55
5,C2-C3-C4-C5 -71°; C7-C8-O9-C10 152°; C8-O9-C10-C11 -49°,0.64